Tautomeric equilibria, calculated (gas phase, 298.15 K, ±1.5 kJ/mol):

tautomer A,tautomer B,ΔH (A to B) (kJ/mol),ΔG (A to B) (kJ/mol)
OC=C1CCCN1,O=CC1CCCN1,-22,-22
C=C(O)CC(CO)CO,CC(=O)CC(CO)CO,-60,-59
CC(O)=CC(CO)CO,CC(=O)CC(CO)CO,-49,-48
C=CCN=C(O)OCF,C=CCNC(=O)OCF,-87,-91
CCC(O)C(O)=[N+]([O-])O,CCC(O)C(O)[N+](=O)[O-],-51,-47
COc1cnc(C)[nH]1,COc1c[nH]c(C)n1,-10,-12
C=C1NC=C(OC)N1,COc1c[nH]c(C)n1,-121,-125
CCCC(O)=CF,CCCC(=O)CF,-39,-42
CCC=C(O)CF,CCCC(=O)CF,-40,-42